Conformers, computed (gas phase, atoms numbered as in the SMILES, hydrogens last, from a machine-learned potential, ±0.1 kcal/mol)

Clc1ccc(/C=C/[C@@H]2C[C@H]2[C@@H]2CO2)cc1

| conformer | shape | relative energy (kcal/mol) |
| --- | --- | --- |
| 1 | C4-C5-C6-C7 -10°; C6-C7-C8-C9 -147°; C9-C10-C11-C12 116° | 0.00 |
| 2 | C4-C5-C6-C7 165°; C6-C7-C8-C9 -18°; C9-C10-C11-C12 115° | 1.19 |
| 3 | C4-C5-C6-C7 -170°; C6-C7-C8-C9 -15°; C9-C10-C11-C12 116° | 1.31 |
| 4 | C4-C5-C6-C7 -170°; C6-C7-C8-C9 97°; C9-C10-C11-C12 -122° | 2.08 |
| 5 | C4-C5-C6-C7 14°; C6-C7-C8-C9 -15°; C9-C10-C11-C12 15° | 2.77 |

Clc1ccc(/C=C/[C@@H]2C[C@H]2[C@H]2CO2)cc1

| conformer | shape | relative energy (kcal/mol) |
| --- | --- | --- |
| 1 | C4-C5-C6-C7 164°; C6-C7-C8-C9 -16°; C9-C10-C11-C12 -46° | 0.00 |
| 2 | C4-C5-C6-C7 -1°; C6-C7-C8-C9 -14°; C9-C10-C11-C12 -45° | 0.04 |
| 3 | C4-C5-C6-C7 13°; C6-C7-C8-C9 91°; C9-C10-C11-C12 -46° | 0.27 |
| 4 | C4-C5-C6-C7 7°; C6-C7-C8-C9 -17°; C9-C10-C11-C12 -167° | 1.09 |
| 5 | C4-C5-C6-C7 13°; C6-C7-C8-C9 92°; C9-C10-C11-C12 -168° | 1.19 |

Clc1ccc(/C=C/[C@@H]2C[C@@H]2c2ccco2)cc1

| conformer | shape | relative energy (kcal/mol) |
| --- | --- | --- |
| 1 | C4-C5-C6-C7 -165°; C6-C7-C8-C9 -145°; C9-C10-C11-C12 23° | 0.00 |
| 2 | C4-C5-C6-C7 -164°; C6-C7-C8-C9 -149°; C9-C10-C11-C12 166° | 0.28 |
| 3 | C4-C5-C6-C7 -179°; C6-C7-C8-C9 -149°; C9-C10-C11-C12 -147° | 1.13 |
| 4 | C4-C5-C6-C7 156°; C6-C7-C8-C9 -23°; C9-C10-C11-C12 23° | 1.20 |

Clc1ccc(/C=C\[C@@H]2C[C@@H]2c2ccco2)cc1

| conformer | shape | relative energy (kcal/mol) |
| --- | --- | --- |
| 1 | C4-C5-C6-C7 -39°; C6-C7-C8-C9 -170°; C9-C10-C11-C12 23° | 0.00 |
| 2 | C4-C5-C6-C7 -40°; C6-C7-C8-C9 -168°; C9-C10-C11-C12 25° | 0.01 |
| 3 | C4-C5-C6-C7 -38°; C6-C7-C8-C9 -169°; C9-C10-C11-C12 167° | 0.27 |
| 4 | C4-C5-C6-C7 38°; C6-C7-C8-C9 126°; C9-C10-C11-C12 158° | 0.66 |
| 5 | C4-C5-C6-C7 -142°; C6-C7-C8-C9 127°; C9-C10-C11-C12 -11° | 0.89 |

Clc1ccc(/C=C\[C@@H]2C[C@H]2c2ccco2)cc1

| conformer | shape | relative energy (kcal/mol) |
| --- | --- | --- |
| 1 | C4-C5-C6-C7 146°; C6-C7-C8-C9 -170°; C9-C10-C11-C12 -20° | 0.00 |
| 2 | C4-C5-C6-C7 144°; C6-C7-C8-C9 -170°; C9-C10-C11-C12 -19° | 0.01 |
| 3 | C4-C5-C6-C7 -152°; C6-C7-C8-C9 123°; C9-C10-C11-C12 15° | 1.83 |

FC(F)(F)/C=C/C1CC1

| conformer | shape | relative energy (kcal/mol) |
| --- | --- | --- |
| 1 | F1-C2-C5-C6 0°; C5-C6-C7-C8 14° | 0.00 |
| 2 | F1-C2-C5-C6 122°; C5-C6-C7-C8 -35° | 0.24 |